Deprotonation enthalpies, computed (isolated molecules, 298.15 K, ±0.6 kcal/mol)

CC(C)c1[nH]ncc1C(=O)Nc1ccn(C(F)F)c1:

| ion formed | atom | deprotonation enthalpy (kcal/mol) |
| --- | --- | --- |
| CC(C)c1[n-]ncc1C(=O)Nc1ccn(C(F)F)c1 | N | 338.8 |
| CC(C)c1[nH]ncc1C(=O)[N-]c1ccn(C(F)F)c1 | N | 343.0 |

CC(=O)NC(C)(C)CC=O:

| ion formed | atom | deprotonation enthalpy (kcal/mol) |
| --- | --- | --- |
| CC(=O)NC(C)(C)[CH-]C=O | C | 347.8 |
| CC(=O)[N-]C(C)(C)CC=O | N | 351.7 |
| [CH2-]C(=O)NC(C)(C)CC=O | C | 369.4 |

CCC1CC(C(=O)OC)CCC1=O:

| ion formed | atom | deprotonation enthalpy (kcal/mol) |
| --- | --- | --- |
| CC[C-]1CC(C(=O)OC)CCC1=O | C | 362.1 |
| CCC1C[C-](C(=O)OC)CCC1=O | C | 362.6 |
| CCC1CC(C(=O)OC)C[CH-]C1=O | C | 363.2 |

CSCC(=O)OC(=O)CP(C)C:

| ion formed | atom | deprotonation enthalpy (kcal/mol) |
| --- | --- | --- |
| CSCC(=O)OC(=O)[CH-]P(C)C | C | 344.2 |
| CS[CH-]C(=O)OC(=O)CP(C)C | C | 347.9 |

CN(C)c1nc(S)cc(C(F)(F)F)n1:

| ion formed | atom | deprotonation enthalpy (kcal/mol) |
| --- | --- | --- |
| CN(C)c1nc([S-])cc(C(F)(F)F)n1 | S | 326.6 |

CS(=O)(=O)CC#CCS:

| ion formed | atom | deprotonation enthalpy (kcal/mol) |
| --- | --- | --- |
| CS(=O)(=O)CC#CC[S-] | S | 337.6 |
| CS(=O)(=O)[CH-]C#CCS | C | 348.6 |
| [CH2-]S(=O)(=O)CC#CCS | C | 360.9 |

C#CCNS(=O)(=O)c1cccc(N(C)C)c1:

| ion formed | atom | deprotonation enthalpy (kcal/mol) |
| --- | --- | --- |
| C#CC[N-]S(=O)(=O)c1cccc(N(C)C)c1 | N | 341.0 |
| [C-]#CCNS(=O)(=O)c1cccc(N(C)C)c1 | C | 360.8 |

NCc1cc(-c2ccccc2)no1:

| ion formed | atom | deprotonation enthalpy (kcal/mol) |
| --- | --- | --- |
| [NH-]Cc1cc(-c2ccccc2)no1 | N | 383.0 |

CCC1CC(c2ccccc2)OC1=O:

| ion formed | atom | deprotonation enthalpy (kcal/mol) |
| --- | --- | --- |
| CC[C-]1CC(c2ccccc2)OC1=O | C | 364.0 |